Calculated geometry (gas phase, Å, at the energy minimum)

20
C7H11ClO
H 1.27 -0.54 2.67
C -1.19 0.51 -1.20
C 1.70 -1.65 -0.30
H -0.32 0.07 -1.69
H 2.77 -1.52 -0.31
H -1.98 2.46 -0.76
C -1.22 2.01 -1.38
C -0.56 -1.20 0.62
Cl 0.34 2.73 -0.88
H -0.91 -1.49 1.61
C 0.94 -1.04 0.62
H 1.27 -2.29 -1.05
H -0.85 -1.96 -0.11
H -2.08 0.08 -1.66
C 1.51 -0.15 1.68
H 1.08 0.85 1.61
O -1.75 0.81 1.10
H 2.59 -0.07 1.59
C -1.22 0.11 0.27
H -1.37 2.28 -2.42
SMILES: C=C(C)CC(=O)CCCl

17
C6H9ClO
H 1.74 0.08 -0.48
Cl 1.44 2.60 -1.55
H 0.15 -0.17 2.82
C 0.79 -0.44 -0.59
H 1.44 0.67 1.79
O -0.94 -0.09 -2.20
C -0.97 -1.64 0.81
H 0.94 -1.38 -1.11
H -1.75 -1.37 0.10
C -0.15 0.40 -1.42
H -1.41 -1.70 1.81
C 0.17 -0.67 0.77
C 0.61 -0.02 1.85
H -0.89 2.36 -1.83
C -0.16 1.90 -1.18
H -0.63 -2.64 0.53
H -0.37 2.11 -0.13
SMILES: C=C(C)CC(=O)CCl